Bond dissociation enthalpy by substituent, calculated (isolated molecules, 298.15 K, ±0.02 eV):

substituent	molecule	product	bond dissociation enthalpy (eV)
cyclopropyl	O=Cc1ccc(C2CC2)cc1	O=Cc1c[c]c(C2CC2)cc1 + [H]	4.875
H	benzaldehyde, O=Cc1ccccc1	O=Cc1c[c]ccc1 + [H]	4.895
difluoromethyl	O=Cc1ccc(C(F)F)cc1	O=Cc1c[c]c(C(F)F)cc1 + [H]	4.926
chloro	O=Cc1ccc(Cl)cc1	O=Cc1c[c]c(Cl)cc1 + [H]	4.971
carbamoyl	NC(=O)c1ccc(C=O)cc1	NC(=O)c1[c]cc(C=O)cc1 + [H]	5.005